## Calculated bond strengths (isolated molecules, 298.15 K, machine-learned potential, ±2 kJ/mol)

### CC#CC(C=O)C=CNC(C)=O

{"bond": "C-C", "radicals_formed": "methyl radical ([CH3]) + [C]#CC(C=O)C=CNC(C)=O", "bond_dissociation_enthalpy_kj_per_mol": 529.7}
{"bond": "C-H", "radicals_formed": "CC#CC([C]=CNC(C)=O)C=O + hydrogen atom ([H])", "bond_dissociation_enthalpy_kj_per_mol": 476.6}
{"bond": "C-N", "radicals_formed": "[CH]=CC(C#CC)C=O + CC([NH])=O", "bond_dissociation_enthalpy_kj_per_mol": 474.3}
{"bond": "C-H", "radicals_formed": "CC#CC(C=O)C=[C]NC(C)=O + hydrogen atom ([H])", "bond_dissociation_enthalpy_kj_per_mol": 469.9}
{"bond": "C-H", "radicals_formed": "[CH2]C(=O)NC=CC(C#CC)C=O + hydrogen atom ([H])", "bond_dissociation_enthalpy_kj_per_mol": 409.3}
{"bond": "N-H", "radicals_formed": "CC#CC(C=O)C=C[N]C(C)=O + hydrogen atom ([H])", "bond_dissociation_enthalpy_kj_per_mol": 406.9}
{"bond": "C-C", "radicals_formed": "[C]#CC + CC(=O)NC=C[CH]C=O", "bond_dissociation_enthalpy_kj_per_mol": 403.7}
{"bond": "C-H", "radicals_formed": "CC#CC([C]=O)C=CNC(C)=O + hydrogen atom ([H])", "bond_dissociation_enthalpy_kj_per_mol": 383.3}
{"bond": "C-H", "radicals_formed": "[CH2]C#CC(C=O)C=CNC(C)=O + hydrogen atom ([H])", "bond_dissociation_enthalpy_kj_per_mol": 383.3}
{"bond": "C-C", "radicals_formed": "CC#CC(C=O)C=CN[C]=O + methyl radical ([CH3])", "bond_dissociation_enthalpy_kj_per_mol": 377.4}
{"bond": "C-C", "radicals_formed": "CC#C[CH]C=O + [CH]=CNC(C)=O", "bond_dissociation_enthalpy_kj_per_mol": 356.3}
{"bond": "C-N", "radicals_formed": "CC#CC(C=O)C=C[NH] + acetyl radical (C[C]=O)", "bond_dissociation_enthalpy_kj_per_mol": 353.4}
{"bond": "C-H", "radicals_formed": "CC#C[C](C=O)C=CNC(C)=O + hydrogen atom ([H])", "bond_dissociation_enthalpy_kj_per_mol": 293.0}
{"bond": "C-C", "radicals_formed": "CC#C[CH]C=CNC(C)=O + formyl radical ([CH]=O)", "bond_dissociation_enthalpy_kj_per_mol": 254.5}

### CC#CC(C=O)C=Cc1ccco1

{"bond": "C-C", "radicals_formed": "[CH]=CC(C#CC)C=O + [c]1ccco1", "bond_dissociation_enthalpy_kj_per_mol": 536.0}
{"bond": "C-C", "radicals_formed": "methyl radical ([CH3]) + [C]#CC(C=O)C=Cc1ccco1", "bond_dissociation_enthalpy_kj_per_mol": 528.6}
{"bond": "C-H", "radicals_formed": "CC#CC(C=O)C=Cc1[c]cco1 + hydrogen atom ([H])", "bond_dissociation_enthalpy_kj_per_mol": 502.4}
{"bond": "C-H", "radicals_formed": "CC#CC(C=O)C=Cc1c[c]co1 + hydrogen atom ([H])", "bond_dissociation_enthalpy_kj_per_mol": 502.2}
{"bond": "C-H", "radicals_formed": "CC#CC(C=O)C=Cc1cc[c]o1 + hydrogen atom ([H])", "bond_dissociation_enthalpy_kj_per_mol": 501.5}
{"bond": "C-H", "radicals_formed": "CC#CC([C]=Cc1ccco1)C=O + hydrogen atom ([H])", "bond_dissociation_enthalpy_kj_per_mol": 469.1}
{"bond": "C-H", "radicals_formed": "CC#CC(C=O)C=[C]c1ccco1 + hydrogen atom ([H])", "bond_dissociation_enthalpy_kj_per_mol": 444.9}
{"bond": "C-C", "radicals_formed": "[C]#CC + O=C[CH]C=Cc1ccco1", "bond_dissociation_enthalpy_kj_per_mol": 408.5}
{"bond": "C-H", "radicals_formed": "[CH2]C#CC(C=O)C=Cc1ccco1 + hydrogen atom ([H])", "bond_dissociation_enthalpy_kj_per_mol": 382.3}
{"bond": "C-H", "radicals_formed": "CC#CC([C]=O)C=Cc1ccco1 + hydrogen atom ([H])", "bond_dissociation_enthalpy_kj_per_mol": 379.6}
{"bond": "C-C", "radicals_formed": "CC#C[CH]C=O + [CH]=Cc1ccco1", "bond_dissociation_enthalpy_kj_per_mol": 351.3}
{"bond": "C-H", "radicals_formed": "CC#C[C](C=O)C=Cc1ccco1 + hydrogen atom ([H])", "bond_dissociation_enthalpy_kj_per_mol": 280.3}
{"bond": "C-C", "radicals_formed": "CC#C[CH]C=Cc1ccco1 + formyl radical ([CH]=O)", "bond_dissociation_enthalpy_kj_per_mol": 231.9}

### CC#CC=CC(C=O)[Si](C)(C)C

{"bond": "C-C", "radicals_formed": "[C]#CC + [CH]=CC(C=O)[Si](C)(C)C", "bond_dissociation_enthalpy_kj_per_mol": 585.7}
{"bond": "C-C", "radicals_formed": "methyl radical ([CH3]) + [C]#CC=CC(C=O)[Si](C)(C)C", "bond_dissociation_enthalpy_kj_per_mol": 504.4}
{"bond": "C-H", "radicals_formed": "CC#CC=[C]C(C=O)[Si](C)(C)C + hydrogen atom ([H])", "bond_dissociation_enthalpy_kj_per_mol": 462.5}
{"bond": "C-H", "radicals_formed": "CC#C[C]=CC(C=O)[Si](C)(C)C + hydrogen atom ([H])", "bond_dissociation_enthalpy_kj_per_mol": 427.8}
{"bond": "C-H", "radicals_formed": "[CH2][Si](C)(C)C(C=O)C=CC#CC + hydrogen atom ([H])", "bond_dissociation_enthalpy_kj_per_mol": 424.9}
{"bond": "C-C", "radicals_formed": "[CH]=CC#CC + C[Si](C)(C)[CH]C=O", "bond_dissociation_enthalpy_kj_per_mol": 410.3}
{"bond": "C-Si", "radicals_formed": "CC#CC=CC(C=O)[Si](C)C + methyl radical ([CH3])", "bond_dissociation_enthalpy_kj_per_mol": 394.0}
{"bond": "C-H", "radicals_formed": "CC#CC=CC([C]=O)[Si](C)(C)C + hydrogen atom ([H])", "bond_dissociation_enthalpy_kj_per_mol": 371.6}
{"bond": "C-H", "radicals_formed": "[CH2]C#CC=CC(C=O)[Si](C)(C)C + hydrogen atom ([H])", "bond_dissociation_enthalpy_kj_per_mol": 364.7}
{"bond": "C-H", "radicals_formed": "CC#CC=C[C](C=O)[Si](C)(C)C + hydrogen atom ([H])", "bond_dissociation_enthalpy_kj_per_mol": 337.8}
{"bond": "C-Si", "radicals_formed": "CC#CC=C[CH]C=O + C[Si](C)C", "bond_dissociation_enthalpy_kj_per_mol": 300.5}
{"bond": "C-C", "radicals_formed": "CC#CC=C[CH][Si](C)(C)C + formyl radical ([CH]=O)", "bond_dissociation_enthalpy_kj_per_mol": 289.6}

### CC(=O)C(C=O)C=CC(C)(C)C

{"bond": "C-H", "radicals_formed": "CC(=O)C([C]=CC(C)(C)C)C=O + hydrogen atom ([H])", "bond_dissociation_enthalpy_kj_per_mol": 453.6}
{"bond": "C-H", "radicals_formed": "CC(=O)C(C=O)C=[C]C(C)(C)C + hydrogen atom ([H])", "bond_dissociation_enthalpy_kj_per_mol": 452.4}
{"bond": "C-H", "radicals_formed": "[CH2]C(C)(C)C=CC(C=O)C(C)=O + hydrogen atom ([H])", "bond_dissociation_enthalpy_kj_per_mol": 428.3}
{"bond": "C-C", "radicals_formed": "[CH]=CC(C=O)C(C)=O + tert-butyl radical (C[C](C)C)", "bond_dissociation_enthalpy_kj_per_mol": 413.1}
{"bond": "C-H", "radicals_formed": "[CH2]C(=O)C(C=O)C=CC(C)(C)C + hydrogen atom ([H])", "bond_dissociation_enthalpy_kj_per_mol": 402.1}
{"bond": "C-C", "radicals_formed": "CC(=O)[CH]C=O + [CH]=CC(C)(C)C", "bond_dissociation_enthalpy_kj_per_mol": 375.0}
{"bond": "C-H", "radicals_formed": "CC(=O)C([C]=O)C=CC(C)(C)C + hydrogen atom ([H])", "bond_dissociation_enthalpy_kj_per_mol": 374.7}
{"bond": "C-C", "radicals_formed": "methyl radical ([CH3]) + CC(C)(C)C=CC([C]=O)C=O", "bond_dissociation_enthalpy_kj_per_mol": 356.8}
{"bond": "C-H", "radicals_formed": "CC(=O)[C](C=O)C=CC(C)(C)C + hydrogen atom ([H])", "bond_dissociation_enthalpy_kj_per_mol": 321.9}
{"bond": "C-C", "radicals_formed": "C[C](C)C=CC(C=O)C(C)=O + methyl radical ([CH3])", "bond_dissociation_enthalpy_kj_per_mol": 304.2}
{"bond": "C-C", "radicals_formed": "CC(=O)[CH]C=CC(C)(C)C + formyl radical ([CH]=O)", "bond_dissociation_enthalpy_kj_per_mol": 257.6}
{"bond": "C-C", "radicals_formed": "acetyl radical (C[C]=O) + CC(C)(C)C=C[CH]C=O", "bond_dissociation_enthalpy_kj_per_mol": 252.3}

### CC(=O)C=CC(C=O)C(C)(C)C

{"bond": "C-H", "radicals_formed": "CC(=O)[C]=CC(C=O)C(C)(C)C + hydrogen atom ([H])", "bond_dissociation_enthalpy_kj_per_mol": 456.4}
{"bond": "C-H", "radicals_formed": "CC(=O)C=[C]C(C=O)C(C)(C)C + hydrogen atom ([H])", "bond_dissociation_enthalpy_kj_per_mol": 452.3}
{"bond": "C-H", "radicals_formed": "[CH2]C(C)(C)C(C=O)C=CC(C)=O + hydrogen atom ([H])", "bond_dissociation_enthalpy_kj_per_mol": 428.0}
{"bond": "C-H", "radicals_formed": "[CH2]C(=O)C=CC(C=O)C(C)(C)C + hydrogen atom ([H])", "bond_dissociation_enthalpy_kj_per_mol": 405.2}
{"bond": "C-C", "radicals_formed": "acetyl radical (C[C]=O) + [CH]=CC(C=O)C(C)(C)C", "bond_dissociation_enthalpy_kj_per_mol": 404.5}
{"bond": "C-C", "radicals_formed": "[CH]=CC(C)=O + CC(C)(C)[CH]C=O", "bond_dissociation_enthalpy_kj_per_mol": 379.4}
{"bond": "C-H", "radicals_formed": "CC(=O)C=CC([C]=O)C(C)(C)C + hydrogen atom ([H])", "bond_dissociation_enthalpy_kj_per_mol": 370.2}
{"bond": "C-C", "radicals_formed": "C[C](C)C(C=O)C=CC(C)=O + methyl radical ([CH3])", "bond_dissociation_enthalpy_kj_per_mol": 362.0}
{"bond": "C-C", "radicals_formed": "methyl radical ([CH3]) + CC(C)(C)C(C=O)C=C[C]=O", "bond_dissociation_enthalpy_kj_per_mol": 354.9}
{"bond": "C-H", "radicals_formed": "CC(=O)C=C[C](C=O)C(C)(C)C + hydrogen atom ([H])", "bond_dissociation_enthalpy_kj_per_mol": 333.5}
{"bond": "C-C", "radicals_formed": "CC(=O)C=C[CH]C=O + tert-butyl radical (C[C](C)C)", "bond_dissociation_enthalpy_kj_per_mol": 273.3}
{"bond": "C-C", "radicals_formed": "CC(=O)C=C[CH]C(C)(C)C + formyl radical ([CH]=O)", "bond_dissociation_enthalpy_kj_per_mol": 272.1}

### CC(=O)C=CC(C=O)c1ccc(Cl)cc1

{"bond": "C-H", "radicals_formed": "CC(=O)C=CC(C=O)c1c[c]c(Cl)cc1 + hydrogen atom ([H])", "bond_dissociation_enthalpy_kj_per_mol": 479.0}
{"bond": "C-H", "radicals_formed": "CC(=O)C=CC(C=O)c1[c]cc(Cl)cc1 + hydrogen atom ([H])", "bond_dissociation_enthalpy_kj_per_mol": 473.1}
{"bond": "C-H", "radicals_formed": "CC(=O)[C]=CC(C=O)c1ccc(Cl)cc1 + hydrogen atom ([H])", "bond_dissociation_enthalpy_kj_per_mol": 457.6}
{"bond": "C-H", "radicals_formed": "CC(=O)C=[C]C(C=O)c1ccc(Cl)cc1 + hydrogen atom ([H])", "bond_dissociation_enthalpy_kj_per_mol": 455.3}
{"bond": "C-Cl", "radicals_formed": "CC(=O)C=CC(C=O)c1cc[c]cc1 + chlorine atom ([Cl])", "bond_dissociation_enthalpy_kj_per_mol": 405.1}
{"bond": "C-C", "radicals_formed": "acetyl radical (C[C]=O) + [CH]=CC(C=O)c1ccc(Cl)cc1", "bond_dissociation_enthalpy_kj_per_mol": 404.7}
{"bond": "C-H", "radicals_formed": "[CH2]C(=O)C=CC(C=O)c1ccc(Cl)cc1 + hydrogen atom ([H])", "bond_dissociation_enthalpy_kj_per_mol": 401.6}
{"bond": "C-H", "radicals_formed": "CC(=O)C=CC([C]=O)c1ccc(Cl)cc1 + hydrogen atom ([H])", "bond_dissociation_enthalpy_kj_per_mol": 376.4}
{"bond": "C-C", "radicals_formed": "methyl radical ([CH3]) + O=[C]C=CC(C=O)c1ccc(Cl)cc1", "bond_dissociation_enthalpy_kj_per_mol": 355.1}
{"bond": "C-C", "radicals_formed": "CC(=O)C=C[CH]C=O + Clc1cc[c]cc1", "bond_dissociation_enthalpy_kj_per_mol": 343.9}
{"bond": "C-C", "radicals_formed": "[CH]=CC(C)=O + O=C[CH]c1ccc(Cl)cc1", "bond_dissociation_enthalpy_kj_per_mol": 342.6}
{"bond": "C-H", "radicals_formed": "CC(=O)C=C[C](C=O)c1ccc(Cl)cc1 + hydrogen atom ([H])", "bond_dissociation_enthalpy_kj_per_mol": 311.5}
{"bond": "C-C", "radicals_formed": "CC(=O)C=C[CH]c1ccc(Cl)cc1 + formyl radical ([CH]=O)", "bond_dissociation_enthalpy_kj_per_mol": 254.5}

### CC(=O)CC(C=O)C=CC(F)F

{"bond": "C-H", "radicals_formed": "CC(=O)CC(C=O)C=[C]C(F)F + hydrogen atom ([H])", "bond_dissociation_enthalpy_kj_per_mol": 471.2}
{"bond": "C-H", "radicals_formed": "CC(=O)CC([C]=CC(F)F)C=O + hydrogen atom ([H])", "bond_dissociation_enthalpy_kj_per_mol": 456.6}
{"bond": "C-F", "radicals_formed": "CC(=O)CC(C=O)C=C[CH]F + fluorine atom ([F])", "bond_dissociation_enthalpy_kj_per_mol": 442.4}
{"bond": "C-C", "radicals_formed": "[CH]=CC(C=O)CC(C)=O + F[CH]F", "bond_dissociation_enthalpy_kj_per_mol": 438.5}
{"bond": "C-H", "radicals_formed": "[CH2]C(=O)CC(C=O)C=CC(F)F + hydrogen atom ([H])", "bond_dissociation_enthalpy_kj_per_mol": 403.9}
{"bond": "C-H", "radicals_formed": "CC(=O)[CH]C(C=O)C=CC(F)F + hydrogen atom ([H])", "bond_dissociation_enthalpy_kj_per_mol": 395.0}
{"bond": "C-C", "radicals_formed": "CC(=O)C[CH]C=O + [CH]=CC(F)F", "bond_dissociation_enthalpy_kj_per_mol": 385.4}
{"bond": "C-H", "radicals_formed": "CC(=O)CC(C=O)C=C[C](F)F + hydrogen atom ([H])", "bond_dissociation_enthalpy_kj_per_mol": 382.3}
{"bond": "C-H", "radicals_formed": "CC(=O)CC([C]=O)C=CC(F)F + hydrogen atom ([H])", "bond_dissociation_enthalpy_kj_per_mol": 379.8}
{"bond": "C-C", "radicals_formed": "methyl radical ([CH3]) + O=[C]CC(C=O)C=CC(F)F", "bond_dissociation_enthalpy_kj_per_mol": 360.7}
{"bond": "C-C", "radicals_formed": "acetyl radical (C[C]=O) + [CH2]C(C=O)C=CC(F)F", "bond_dissociation_enthalpy_kj_per_mol": 356.7}
{"bond": "C-H", "radicals_formed": "CC(=O)C[C](C=O)C=CC(F)F + hydrogen atom ([H])", "bond_dissociation_enthalpy_kj_per_mol": 340.6}
{"bond": "C-C", "radicals_formed": "CC(=O)C[CH]C=CC(F)F + formyl radical ([CH]=O)", "bond_dissociation_enthalpy_kj_per_mol": 286.8}
{"bond": "C-C", "radicals_formed": "[CH2]C(C)=O + O=C[CH]C=CC(F)F", "bond_dissociation_enthalpy_kj_per_mol": 274.2}

### CC(=O)CC(C=O)C=CN

{"bond": "C-H", "radicals_formed": "CC(=O)CC([C]=CN)C=O + hydrogen atom ([H])", "bond_dissociation_enthalpy_kj_per_mol": 469.4}
{"bond": "C-H", "radicals_formed": "CC(=O)CC(C=O)C=[C]N + hydrogen atom ([H])", "bond_dissociation_enthalpy_kj_per_mol": 445.7}
{"bond": "C-N", "radicals_formed": "[CH]=CC(C=O)CC(C)=O + amino radical ([NH2])", "bond_dissociation_enthalpy_kj_per_mol": 440.1}
{"bond": "C-H", "radicals_formed": "[CH2]C(=O)CC(C=O)C=CN + hydrogen atom ([H])", "bond_dissociation_enthalpy_kj_per_mol": 403.7}
{"bond": "C-C", "radicals_formed": "CC(=O)C[CH]C=O + [CH]=CN", "bond_dissociation_enthalpy_kj_per_mol": 401.2}
{"bond": "C-H", "radicals_formed": "CC(=O)[CH]C(C=O)C=CN + hydrogen atom ([H])", "bond_dissociation_enthalpy_kj_per_mol": 382.8}
{"bond": "C-H", "radicals_formed": "CC(=O)CC([C]=O)C=CN + hydrogen atom ([H])", "bond_dissociation_enthalpy_kj_per_mol": 380.3}
{"bond": "N-H", "radicals_formed": "CC(=O)CC(C=O)C=C[NH] + hydrogen atom ([H])", "bond_dissociation_enthalpy_kj_per_mol": 373.6}
{"bond": "C-C", "radicals_formed": "methyl radical ([CH3]) + NC=CC(C=O)C[C]=O", "bond_dissociation_enthalpy_kj_per_mol": 360.6}
{"bond": "C-C", "radicals_formed": "acetyl radical (C[C]=O) + [CH2]C(C=O)C=CN", "bond_dissociation_enthalpy_kj_per_mol": 357.5}
{"bond": "C-H", "radicals_formed": "CC(=O)C[C](C=O)C=CN + hydrogen atom ([H])", "bond_dissociation_enthalpy_kj_per_mol": 298.4}
{"bond": "C-C", "radicals_formed": "CC(=O)C[CH]C=CN + formyl radical ([CH]=O)", "bond_dissociation_enthalpy_kj_per_mol": 294.0}
{"bond": "C-C", "radicals_formed": "[CH2]C(C)=O + NC=C[CH]C=O", "bond_dissociation_enthalpy_kj_per_mol": 240.8}